Deprotonation enthalpies of NC(=O)CC(O)CO (calculated, gas phase, 298.15 K, from a machine-learned potential, ±0.5 kcal/mol)

ion formed: atom; deprotonation enthalpy (kcal/mol)
[NH-]C(=O)CC(O)CO: N; 346.7
NC(=O)CC([O-])CO: O; 347.1
NC(=O)[CH-]C(O)CO: C; 360.4